Bonds broken and formed (calculated, gas phase, 298.15 K, bond dissociation enthalpies in kJ/mol, ±3 kJ/mol):

CC(=O)Cc1ccnc(CC(=O)O)n1 + methane (C) -> CC(=O)Cc1ccnc(C)n1 + acetic acid (CC(=O)O); broken C-C in CC(=O)Cc1ccnc(CC(=O)O)n1 409.3, C-H in methane (C) 438.0; formed C-C in CC(=O)Cc1ccnc(C)n1 429.6, C-H in acetic acid (CC(=O)O) 412.6; ΔH 847.3 - 842.2 = 5.1 kJ/mol